Computed reaction enthalpies from bond strengths (isolated molecules, 298.15 K, bond dissociation enthalpies in kJ/mol, ±2 kJ/mol):

O=C1CCCN1[N+](=O)[O-] + ClCl -> O=C1CC(Cl)CN1[N+](=O)[O-] + Cl; broken C-H in O=C1CCCN1[N+](=O)[O-] 414.2, Cl-Cl in ClCl 242.0; formed C-Cl in O=C1CC(Cl)CN1[N+](=O)[O-] 341.0, H-Cl in Cl 431.1; ΔH 656.2 - 772.1 = -115.9 kJ/mol